Relaxed molecules: computed positions (Å); atoms in the order of the SMILES, hydrogens last

**C=CC(C)(O)O**

14
C=CC(C)(O)O
C -0.060 -0.137 2.100
C 0.554 -0.259 0.927
C -0.126 -0.173 -0.411
C 0.446 0.941 -1.265
O -1.503 0.012 -0.185
O 0.092 -1.366 -1.140
H -1.121 0.056 2.154
H 0.492 -0.225 3.025
H 1.619 -0.449 0.870
H 0.267 1.900 -0.785
H -0.033 0.927 -2.244
H 1.515 0.800 -1.407
H -1.921 0.066 -1.048
H -0.220 -2.090 -0.591

Angles: C1–C2–C3 125°, C2–C3–C4 112°, C2–C3–O5 108°, C2–C3–O6 110°, C4–C3–O5 111°, C4–C3–O6 106°, O5–C3–O6 110°

**C=CCC/C([SiH3])=N\C**

21
C=CCC/C([SiH3])=N\C
C -1.004 0.691 3.243
C -0.081 0.832 2.293
C 0.071 -0.083 1.120
C -0.175 0.644 -0.210
C -0.048 -0.310 -1.381
Si -1.618 -1.096 -2.059
N 1.039 -0.670 -1.957
C 2.321 -0.138 -1.525
H -1.079 1.387 4.065
H -1.706 -0.132 3.221
H 0.607 1.671 2.343
H -0.625 -0.919 1.212
H 1.078 -0.506 1.105
H 0.514 1.484 -0.309
H -1.182 1.066 -0.196
H -1.292 -2.199 -2.973
H -2.433 -1.590 -0.926
H -2.414 -0.064 -2.756
H 2.943 -0.976 -1.211
H 2.808 0.316 -2.386
H 2.280 0.591 -0.714

Angles: C1–C2–C3 124°, C2–C3–C4 112°, C3–C4–C5 111°, C4–C5–Si6 118°, C4–C5–N7 127°, Si6–C5–N7 115°, C5–N7–C8 121°